Geometry and vibrations (computed, isolated molecules, Å, at the energy minimum):

CO[C@H]1CC[C@H]2[C@H]3CS[C@H]3CCN[C@@H]2C1, C12H21NOS

36
C12H21NOS
C -1.4858 -0.6174 1.0655
H -0.0684 -2.7946 0.8640
H -1.2359 0.8637 2.6088
C 0.2838 -2.0993 0.0986
H 0.2008 2.5865 -0.4091
H 2.0310 -3.3965 0.0940
H -0.8202 -3.4081 -1.3108
H -0.9394 -1.6898 -1.7338
S 1.3538 -2.5626 -2.0573
H -1.6845 -1.4176 1.7820
H 1.6416 -0.0957 -1.7763
H 2.4848 0.5240 0.9248
H -1.4567 2.8853 -1.8130
C -0.0430 1.7850 0.2873
C 2.8880 -1.4594 0.1348
C -1.8184 0.7304 1.6935
C -2.3702 2.8679 -1.2139
H -0.4173 0.3467 -1.2275
H 3.6131 0.4975 -0.3983
H -1.6602 2.8337 1.2522
H -2.4468 3.8119 -0.6648
C -0.0263 -0.6947 0.6085
O -2.4089 1.7675 -0.3347
H -3.2242 2.7738 -1.8791
H 3.1293 -1.6585 1.1836
C -1.4930 1.8724 0.7491
H -2.1422 -0.7842 0.2077
H -2.8738 0.7786 1.9627
C 0.2675 0.4465 -0.3811
H 0.6022 -0.5342 1.4947
C 1.7613 -2.4020 -0.2608
N 1.6160 0.4804 -0.9468
C -0.3065 -2.4509 -1.2845
H 3.7675 -1.7720 -0.4336
H 0.6044 1.9216 1.1591
C 2.6766 0.0643 -0.0455

Harmonic vibrations (cm^-1): 29, 57, 77, 112, 116, 179, 200, 229, 238, 263, 284, 333, 340, 361, 405, 424, 444, 520, 530, 546, 600, 649, 698, 721, 751, 782, 806, 817, 836, 854, 889, 914, 920, 941, 974, 984, 1000, 1024, 1057, 1065, 1084, 1094, 1117, 1128, 1137, 1140, 1167, 1177, 1186, 1190, 1216, 1222, 1232, 1252, 1260, 1275, 1284, 1304, 1315, 1324, 1339, 1342, 1362, 1377, 1378, 1388, 1391, 1394, 1399, 1408, 1419, 1476, 1481, 1481, 1490, 1496, 1499, 1507, 1513, 1522, 1537, 2979, 2986, 2998, 3013, 3027, 3028, 3034, 3037, 3045, 3046, 3052, 3060, 3063, 3074, 3078, 3086, 3093, 3099, 3132, 3134, 3538
Zero-point energy: 848.6 kJ/mol
Entropy at 298.15 K (vibrations below 60 cm^-1 counted as 60): 493.1 J/(mol K)
Rotational constants (GHz): 0.966, 0.363, 0.346

CO[C@H]1CC[C@H]2[C@@H](CCS[C@@H]2C(C)(C)C)CN1, C14H27NOS

44
C14H27NOS
C 1.9906 1.4042 -2.0819
H -0.9833 -3.9524 -0.1370
H 0.8624 -0.7202 2.2365
S -0.1992 -2.6521 1.6204
H 1.5172 2.9872 -4.9178
H -0.9600 1.8454 1.6665
H 1.8168 1.2488 -4.7845
C 0.1533 -0.1785 0.2807
H -1.3278 -1.7906 3.9686
H 2.2454 -0.2719 -3.1977
C 0.1887 -1.1766 -0.8836
H -0.7130 0.4646 0.0834
H -0.1320 -0.5643 4.4015
H -2.6666 -0.0116 0.9543
C 1.3860 0.7383 0.3395
C -1.2848 -2.9617 0.2024
C 1.4066 1.8203 -0.7381
H -2.8145 -1.4546 1.9718
H 0.2949 -1.2473 -3.0125
C -0.0707 -0.8342 1.6749
H 3.0718 1.5821 -2.1095
C 1.9797 2.2189 -4.3050
H 2.2920 0.1294 0.2953
H -1.2222 -2.4676 -1.8836
H -2.3215 -3.0286 0.5264
H -1.6800 1.8020 3.2719
H -0.3013 0.2876 -2.4104
H -1.9511 -1.2222 -0.8932
H -3.3078 0.1208 2.5878
H 3.0572 2.4066 -4.2490
C 0.4396 -0.5009 -2.2296
H 1.0101 -1.8803 -0.7245
H 0.0542 1.5561 3.0864
H -1.8532 -0.2196 4.5886
O 1.3838 2.2850 -3.0316
C -1.1299 -1.9421 -0.9305
C -1.1177 -0.7231 3.9595
C -0.9180 1.3495 2.6361
C -2.5692 -0.3932 1.9714
H 1.3889 1.2351 1.3092
H 0.3885 2.1715 -0.9217
H 1.9666 2.6886 -0.3920
C -1.1718 -0.1587 2.5396
N 1.8011 0.0102 -2.3390

Harmonic vibrations (cm^-1): 38, 52, 72, 80, 121, 131, 167, 184, 196, 233, 242, 252, 265, 278, 285, 297, 306, 325, 330, 356, 374, 395, 414, 429, 461, 482, 505, 517, 536, 623, 631, 677, 718, 753, 776, 792, 816, 879, 912, 925, 946, 950, 951, 955, 960, 975, 1012, 1030, 1039, 1056, 1072, 1089, 1091, 1112, 1124, 1134, 1150, 1169, 1182, 1192, 1210, 1213, 1234, 1244, 1256, 1265, 1271, 1285, 1294, 1303, 1314, 1324, 1347, 1354, 1358, 1377, 1379, 1390, 1396, 1399, 1401, 1409, 1426, 1428, 1475, 1482, 1482, 1486, 1486, 1495, 1497, 1500, 1503, 1507, 1510, 1513, 1516, 1523, 1528, 2989, 2994, 2997, 3002, 3016, 3024, 3025, 3027, 3033, 3042, 3043, 3045, 3047, 3056, 3063, 3072, 3092, 3094, 3096, 3100, 3103, 3105, 3110, 3119, 3127, 3136, 3589
Zero-point energy: 1050.0 kJ/mol
Entropy at 298.15 K (vibrations below 60 cm^-1 counted as 60): 562.4 J/(mol K)
Rotational constants (GHz): 0.767, 0.255, 0.218

CO[C@H]1CC[C@@H]2[C@H](CN1)SC[C@H](CN)[C@@]2(Cl)C(N)=O, C12H22ClN3O2S

41
C12H22ClN3O2S
H -0.2326 -1.7099 -1.3444
H -0.9949 0.5819 3.0854
H -4.6537 -2.4515 0.1316
H 3.0956 4.7033 -1.3721
N -0.2988 0.6345 -3.1451
O -3.0002 -1.8672 1.1273
H -0.2445 0.2638 -4.0757
H 1.5197 -0.8362 -0.0412
C 0.5513 -0.3463 0.0973
N 3.1547 3.7123 -1.1840
S 1.1326 1.6190 2.0422
H 3.0739 0.7475 0.9783
N -1.3117 -1.4041 2.6636
H -3.1420 -2.9291 -0.6600
H 3.0667 2.5048 1.0085
H -1.0836 1.1848 -2.8529
H 1.2826 3.1406 -2.0667
C -0.9817 -0.0554 2.2008
C 1.9288 1.6899 -0.6133
C -3.6437 -2.8128 0.3044
H 1.0105 -0.7498 2.1466
C -1.7550 -2.3243 1.6647
O 1.6653 -0.3376 -2.6230
H -1.9416 -3.2835 2.1623
H 2.6705 1.1847 -1.2381
H -2.0231 -1.3448 3.3792
C 2.4496 1.6277 0.8224
C 0.6363 0.8701 -0.8491
H -3.6947 -3.7920 0.7922
C 0.7051 0.3402 -2.2987
C 1.8186 3.1269 -1.1109
C -0.5215 -1.3390 -0.3606
H -1.7156 0.3486 1.5015
H 1.2279 3.7085 -0.4027
H -1.0356 -3.3944 -0.0276
C 0.4296 -0.0018 1.6049
H 3.6774 3.2993 -1.9455
H -1.4776 -0.8260 -0.4799
H 0.2230 -2.8312 1.0422
Cl -0.8523 1.8876 -0.6322
C -0.7155 -2.5392 0.5679

Harmonic vibrations (cm^-1): 45, 52, 64, 72, 90, 120, 133, 151, 168, 188, 197, 230, 239, 247, 248, 266, 295, 300, 305, 315, 342, 349, 367, 390, 411, 416, 459, 490, 513, 527, 609, 618, 644, 652, 678, 721, 741, 786, 813, 831, 839, 860, 875, 918, 923, 932, 979, 986, 1001, 1016, 1049, 1054, 1080, 1096, 1105, 1107, 1118, 1134, 1149, 1158, 1166, 1184, 1196, 1225, 1230, 1248, 1255, 1271, 1275, 1286, 1327, 1339, 1347, 1352, 1366, 1373, 1380, 1385, 1392, 1394, 1405, 1428, 1440, 1476, 1481, 1490, 1492, 1505, 1512, 1513, 1519, 1522, 1604, 1661, 1744, 2993, 2993, 2996, 3031, 3038, 3046, 3048, 3051, 3053, 3055, 3056, 3086, 3092, 3094, 3098, 3119, 3133, 3506, 3545, 3594, 3602, 3743
Zero-point energy: 922.4 kJ/mol
Entropy at 298.15 K (vibrations below 60 cm^-1 counted as 60): 596.2 J/(mol K)
Rotational constants (GHz): 0.523, 0.240, 0.198

CO[C@H]1CC[C@@H]2[C@H](CN1)SC[C@@H](CN)[C@]2(Cl)C(N)=O, C12H22ClN3O2S

41
C12H22ClN3O2S
H -4.4324 -0.2561 -0.6780
H 2.2619 0.9167 -0.1429
H 0.9809 2.6675 -2.9520
N -0.8000 -3.8085 2.6681
C -2.6873 -0.9270 0.0651
H 1.3671 -1.6416 0.7295
O -2.7450 -2.0277 -0.4486
C 0.7830 -1.5067 1.6373
C -0.0071 0.8755 -2.3001
H -1.1070 -4.2514 3.5229
C 1.6227 1.7331 0.2016
H -2.4512 -2.4605 2.4240
O 2.3110 1.1669 -2.5210
Cl -2.1826 0.4034 2.3598
C 1.1226 1.8833 -2.1994
H -0.7857 -2.4217 0.5269
H -1.1308 -4.3850 1.9048
N 1.1554 2.5504 -0.9184
H 3.7387 2.3796 -1.6138
H 2.2332 2.3518 0.8587
H 1.1351 -2.2443 2.3568
H 1.6884 3.4034 -0.9824
N -3.6116 0.0361 -0.1782
H 0.8883 -0.5970 -1.0057
C -1.4814 -0.4993 0.9385
C -0.0854 -0.1318 -1.1530
H -0.0080 1.9918 1.5594
H -1.1456 -1.9237 3.4779
H -0.9495 1.4235 -2.3572
H -1.2806 1.3109 -0.1502
C 3.4511 1.9902 -2.5945
C -0.7073 -1.7482 1.3835
H -3.6907 0.8120 0.4538
H 4.2626 1.3795 -2.9790
C 0.4700 1.1689 1.0286
C -0.6131 0.5011 0.1504
H 0.1227 0.3411 -3.2410
H -0.7598 -0.9305 -1.4634
C -1.3646 -2.4663 2.5577
H 3.2853 2.8335 -3.2736
S 1.1464 0.1072 2.3470

Harmonic vibrations (cm^-1): 41, 49, 65, 76, 103, 108, 123, 162, 167, 178, 199, 219, 232, 252, 275, 286, 300, 316, 323, 340, 356, 372, 388, 393, 416, 452, 456, 517, 538, 547, 575, 611, 655, 664, 671, 686, 736, 759, 810, 832, 844, 858, 877, 911, 926, 932, 950, 978, 997, 1023, 1033, 1069, 1085, 1103, 1106, 1113, 1126, 1131, 1153, 1158, 1174, 1184, 1191, 1208, 1235, 1248, 1257, 1281, 1282, 1289, 1326, 1334, 1351, 1356, 1361, 1368, 1370, 1378, 1380, 1395, 1409, 1424, 1428, 1476, 1481, 1486, 1490, 1502, 1508, 1510, 1518, 1520, 1621, 1661, 1754, 2992, 3004, 3007, 3037, 3048, 3050, 3051, 3052, 3063, 3072, 3073, 3086, 3097, 3100, 3112, 3122, 3138, 3504, 3576, 3590, 3593, 3720
Zero-point energy: 923.9 kJ/mol
Entropy at 298.15 K (vibrations below 60 cm^-1 counted as 60): 592.2 J/(mol K)
Rotational constants (GHz): 0.500, 0.227, 0.202

CO[C@H]1CC[C@H]2[C@H](S)[C@H](N[C@H]3Cc4cncnc4CN3)[C@@H]2N1, C15H23N5OS

45
C15H23N5OS
C -4.1801 -1.3267 0.6843
C 0.8875 -0.9205 1.0665
H 4.4435 -0.3666 -1.2998
H 4.0551 2.1042 -1.7251
N -0.1222 -1.4016 0.1498
H 4.5873 3.6472 -0.2915
C 2.2072 2.2639 -0.6531
N -5.4589 -1.2277 1.0424
C 1.6197 0.3599 0.5892
C 3.2447 1.4386 -1.4282
C -3.7385 -1.0657 -0.6136
H 3.8580 4.5194 1.0659
C -2.2839 -1.2593 -0.8968
H 2.1860 0.7169 1.4580
H 3.1558 4.6660 -0.5587
C 2.2611 -1.6275 0.7748
C -1.3805 -0.6826 0.2133
C -3.1142 -1.6399 1.6923
H -1.1555 0.3572 -0.0195
H 1.6506 -3.1902 -0.8714
H 0.5211 2.0787 0.3974
H -0.2832 -2.3869 0.3379
N -5.9973 -0.5649 -1.1899
C -6.3008 -0.8591 0.0713
H 2.7652 1.0962 -2.3475
H 1.8120 3.0445 -1.3134
C 2.5315 -0.5128 -0.2502
H 2.9079 -1.5514 1.6483
O 2.7964 2.9089 0.4797
H -7.3443 -0.7834 0.3461
N -2.0015 -0.7010 1.5474
C 3.7827 0.2184 -0.6595
C 3.6442 3.9842 0.1451
H -1.9965 -0.8360 -1.8578
H -4.4455 -0.4315 -2.5461
H -2.3370 0.2250 1.7749
H -2.0841 -2.3344 -0.9567
H 0.5539 -0.9195 2.1056
H 4.3506 0.5390 0.2165
H 1.9635 -0.7823 -1.1442
H -3.5207 -1.5847 2.6992
C -4.7050 -0.6705 -1.5210
H -2.7382 -2.6557 1.5425
N 1.0870 1.4684 -0.1830
S 2.3153 -3.3542 0.2784

Harmonic vibrations (cm^-1): 19, 25, 47, 55, 77, 87, 103, 115, 144, 159, 186, 220, 237, 244, 268, 293, 302, 323, 360, 376, 383, 389, 420, 453, 471, 486, 514, 529, 541, 546, 611, 634, 662, 689, 697, 752, 754, 790, 803, 815, 821, 846, 855, 864, 891, 908, 920, 936, 953, 959, 980, 989, 996, 1005, 1007, 1053, 1077, 1105, 1119, 1125, 1128, 1134, 1143, 1162, 1165, 1183, 1185, 1187, 1192, 1216, 1222, 1234, 1239, 1242, 1249, 1259, 1272, 1279, 1295, 1307, 1319, 1338, 1341, 1352, 1358, 1369, 1379, 1383, 1391, 1403, 1425, 1434, 1449, 1472, 1475, 1483, 1486, 1488, 1491, 1494, 1501, 1504, 1507, 1521, 1610, 1635, 2700, 2993, 2997, 3002, 3015, 3033, 3039, 3049, 3049, 3051, 3060, 3088, 3089, 3092, 3100, 3106, 3125, 3135, 3160, 3191, 3472, 3489, 3536
Zero-point energy: 1007.6 kJ/mol
Entropy at 298.15 K (vibrations below 60 cm^-1 counted as 60): 608.7 J/(mol K)
Rotational constants (GHz): 0.430, 0.128, 0.110

CO[C@H]1CC[C@H]2[C@@H](S)[C@H](N[C@H]3Cc4cncnc4CN3)[C@@H]2N1, C15H23N5OS

45
C15H23N5OS
O 3.9285 -0.7599 -0.0035
H 4.5573 0.3555 2.1291
H -2.8885 1.0474 -1.5006
N -0.8413 1.3169 0.2534
H -2.1741 -0.5643 1.6946
S 2.0784 3.7750 -1.2015
C 3.3139 1.9634 1.3317
C 1.8597 1.9886 0.9268
C 1.5810 0.8722 -0.0626
C 1.0335 2.9227 0.0010
C -2.6326 -0.2472 0.7568
C -4.3179 -2.1328 0.9993
C 3.0006 -0.6162 1.0410
H 2.3208 0.9292 -0.8620
H 0.9794 -0.5416 1.2501
H 4.5399 -1.9821 -1.4848
H -1.8124 -1.5001 -2.4253
N -2.1307 0.3756 -1.5770
H 0.3807 3.6356 0.5016
N 1.6421 -0.4667 0.4842
C -3.5130 -1.6440 -1.1631
C 3.7023 -1.9090 -0.7976
H 2.9881 -1.5304 1.6478
H -0.8348 -0.6498 -0.3525
C -3.4992 -1.3450 0.1982
H 3.9575 2.1040 0.4615
C 0.3321 1.6358 -0.5482
N -5.0835 -3.1129 0.5209
H 1.2324 1.8236 1.8071
H 1.0905 4.1512 -2.0222
C -5.0120 -3.3048 -0.7970
H -3.2451 0.6319 0.9867
C -2.6528 -0.8681 -2.1269
H -1.4672 2.1150 0.2875
C 3.5061 0.5478 1.9161
H 2.9667 0.4941 2.8659
N -4.2661 -2.6280 -1.6652
H -3.2269 -0.6635 -3.0288
C -1.5596 0.1627 -0.2436
H 3.6663 -2.8072 -0.1734
H 2.7687 -1.8325 -1.3533
H -5.6270 -4.0967 -1.2030
H -4.3549 -1.9705 2.0711
H 3.5859 2.7098 2.0793
H 0.1273 1.6156 -1.6196

Harmonic vibrations (cm^-1): 23, 27, 44, 62, 73, 98, 107, 133, 148, 169, 183, 207, 212, 218, 234, 268, 275, 313, 335, 343, 393, 407, 414, 435, 457, 464, 506, 527, 544, 557, 624, 639, 656, 686, 732, 742, 748, 762, 799, 821, 843, 856, 875, 880, 899, 914, 930, 934, 938, 977, 983, 994, 1007, 1010, 1042, 1081, 1086, 1103, 1108, 1124, 1138, 1145, 1148, 1155, 1165, 1175, 1185, 1200, 1203, 1207, 1214, 1215, 1232, 1242, 1247, 1261, 1269, 1280, 1294, 1297, 1313, 1330, 1339, 1356, 1365, 1367, 1374, 1381, 1390, 1397, 1403, 1411, 1435, 1466, 1470, 1476, 1478, 1484, 1488, 1493, 1494, 1503, 1506, 1521, 1605, 1628, 2698, 2986, 3007, 3009, 3031, 3035, 3038, 3040, 3043, 3060, 3079, 3080, 3080, 3091, 3091, 3100, 3110, 3145, 3152, 3191, 3473, 3484, 3485
Zero-point energy: 1006.2 kJ/mol
Entropy at 298.15 K (vibrations below 60 cm^-1 counted as 60): 611.0 J/(mol K)
Rotational constants (GHz): 0.450, 0.129, 0.115